# Interaction energies, calculated (isolated molecules, molecules kept rigid in the shapes that they have in contact, zero with the same shapes far apart, ±0.4 kJ/mol)

## COCSC and ethanol, CCO, O···H

distance (Å): energy (kJ/mol)
- 1.50: -7.3
- 1.70: -24.0
- 1.90: -27.6
- 2.10: -25.7
- 2.30: -22.1
- 2.60: -16.5
- 2.90: -12.0
- 3.40: -7.0
- 3.90: -4.2
- 4.90: -1.8
- 5.90: -0.8
- 7.90: -0.2

## CONC(N)=S and methyl formate, COC=O, S···C

- 3.25: -15.5
- 3.45: -33.3
- 3.65: -37.1
- 3.85: -35.0
- 4.05: -30.8
- 4.35: -24.0
- 4.65: -18.4
- 5.15: -11.9
- 5.65: -8.0
- 6.65: -4.0
- 7.65: -2.3
- 9.65: -1.0

## BrCCC1CC1 and ammonia, N, Br···H

- 2.46: -11.2
- 2.66: -16.6
- 2.86: -17.9
- 3.06: -17.2
- 3.26: -15.6
- 3.56: -12.9
- 3.86: -10.4
- 4.36: -6.9
- 4.86: -4.5
- 5.86: -1.9
- 6.86: -1.0
- 8.86: -0.3

## [SiH3]C1=CCCC1 and acetamide, CC(N)=O, Si···N

- 3.13: -11.1
- 3.33: -17.2
- 3.53: -18.7
- 3.73: -17.8
- 3.93: -15.9
- 4.23: -12.6
- 4.53: -9.6
- 5.03: -6.0
- 5.53: -3.8
- 6.53: -1.7
- 7.53: -0.9
- 9.53: -0.3

## O/N=C/[SiH3] and fluoroform, FC(F)F, N···C

- 2.84: -4.5
- 3.04: -17.2
- 3.24: -19.9
- 3.44: -18.6
- 3.64: -15.9
- 3.94: -11.8
- 4.24: -8.6
- 4.74: -5.0
- 5.24: -3.0
- 6.24: -1.2
- 7.24: -0.6
- 9.24: -0.2

## OC[C@@H](O)CCl and bromomethane, CBr, C···Br

- 3.40: -9.6
- 3.60: -17.8
- 3.80: -19.6
- 4.00: -18.4
- 4.20: -16.2
- 4.50: -12.6
- 4.80: -9.5
- 5.30: -5.9
- 5.80: -3.8
- 6.80: -1.6
- 7.80: -0.8
- 9.80: -0.3